**Geometry and vibrations of CC(=O)c1cc([P@](CC(=O)O)CN(C)C)c2ccnnc2c1, C15H18N3O3P (computed, gas phase, Å, at the energy minimum)**

Frequencies (harmonic, cm-1): 24, 33, 42, 53, 56, 60, 83, 88, 116, 127, 156, 164, 175, 184, 200, 232, 254, 258, 291, 309, 325, 359, 378, 409, 413, 418, 423, 451, 469, 498, 539, 543, 552, 604, 613, 630, 661, 673, 679, 729, 745, 795, 810, 843, 856, 861, 877, 896, 906, 909, 918, 940, 976, 992, 1013, 1049, 1058, 1066, 1075, 1100, 1115, 1123, 1130, 1162, 1194, 1196, 1211, 1236, 1239, 1255, 1287, 1295, 1307, 1326, 1342, 1374, 1393, 1413, 1430, 1437, 1445, 1459, 1465, 1478, 1485, 1487, 1492, 1505, 1507, 1518, 1518, 1580, 1621, 1651, 1744, 1801, 2924, 2940, 2952, 3049, 3079, 3079, 3083, 3090, 3120, 3126, 3131, 3144, 3168, 3187, 3211, 3211, 3235, 3759
Zero-point energy: 829.4 kJ/mol
Entropy at 298.15 K (vibrations below 60 cm^-1 counted as 60): 648.8 J/(mol K)
Rotational constants (GHz): 0.298, 0.233, 0.175

40
C15H18N3O3P
P 0.84 -0.23 1.80
H 3.95 1.90 1.96
N -2.03 -3.57 -1.06
H -2.63 0.10 -4.18
C -0.65 -2.95 1.25
C 1.33 1.51 1.42
C -0.82 0.65 -3.16
C -0.05 -0.71 0.28
H 0.38 1.05 -0.86
C -1.57 0.27 -4.41
H -1.47 1.06 -5.14
H -0.21 0.73 3.74
C 3.69 1.19 1.16
C -0.60 0.12 2.93
H -3.35 0.58 1.41
H 3.39 2.84 -0.83
H -0.96 -0.82 3.34
H -1.18 -0.66 -4.82
O -1.72 2.04 2.02
N -2.01 -4.43 -0.09
C -0.68 -2.00 0.22
N 2.45 1.54 0.50
C -0.12 0.09 -0.83
H -2.00 -1.86 -2.92
O -0.23 1.71 -3.08
H 1.56 2.00 2.38
H -0.11 -2.78 2.17
H 1.65 3.07 -0.68
C -0.81 -0.30 -2.01
H 4.50 1.17 0.44
C 2.56 2.85 -0.13
H 3.61 0.20 1.61
C -1.39 -2.38 -0.94
H -1.34 -4.91 1.79
C -1.32 -4.13 1.05
H 2.73 3.65 0.61
O -2.71 0.03 1.88
C -1.45 -1.51 -2.06
H 0.48 2.05 0.99
C -1.71 0.86 2.26